One bond to hydrogen stretched or pressed, calculated positions (nm) and forces (kJ/mol/nm, ±9). Atoms in the order of the SMILES, hydrogens last

molecule,bond,relaxed length (nm),length (nm),"force on H, away from its neighbour (kJ/mol/nm)",energy above the relaxed shape (kJ/mol)
CC/C=C\C(=O)OCC=O,C1–H11,0.1088,0.1415,-4342,96.3
O=C(O)Cc1nccc(Oc2ccccc2)n1,C12–H23,0.1081,0.1188,-2698,16.0

**CC/C=C\C(=O)OCC=O**

20
positions, forces
C -0.1656 0.2408 0.0904 1107 3278 299
C -0.0667 0.1491 0.1628 123 309 28
C -0.1151 0.0076 0.1622 -104 -8 -30
C -0.0834 -0.0898 0.0758 -2 15 11
C 0.0097 -0.0733 -0.0370 4 -43 -21
O 0.0573 0.0294 -0.0789 -1 26 -1
O 0.0374 -0.1936 -0.0930 -14 18 25
C 0.1242 -0.1858 -0.2057 17 0 -26
C 0.2644 -0.1442 -0.1666 -23 1 -7
O 0.3504 -0.1252 -0.2485 11 0 -7
H -0.1237 0.3757 0.0994 -1316 -4127 -299
H -0.2653 0.2333 0.1337 71 279 42
H -0.1718 0.2136 -0.0148 102 270 -32
H 0.0304 0.1563 0.1149 3 -5 0
H -0.0566 0.1815 0.2664 1 -12 0
H -0.1865 -0.0184 0.2396 3 4 -4
H -0.1260 -0.1884 0.0870 9 2 4
H 0.1273 -0.2862 -0.2473 -4 6 -5
H 0.0860 -0.1161 -0.2801 7 -13 11
H 0.2833 -0.1353 -0.0583 3 0 13

**O=C(O)Cc1nccc(Oc2ccccc2)n1**

27
positions, forces
O -0.3616 0.1410 0.1810 15 -7 -5
C -0.2575 0.1224 0.1244 -3 -11 1
O -0.1752 0.0230 0.1596 -27 14 13
C -0.2099 0.2154 0.0131 -22 23 9
C -0.1362 0.1529 -0.1017 6 -6 -29
N -0.1692 0.1909 -0.2242 20 -17 1
C -0.0980 0.1350 -0.3238 -10 7 24
C 0.0024 0.0432 -0.3029 -15 0 -12
C 0.0271 0.0099 -0.1696 8 5 16
O 0.1233 -0.0803 -0.1444 13 17 15
C 0.1444 -0.1160 -0.0108 -115 -48 -106
C 0.0615 -0.2099 0.0484 -1898 -973 -1278
C 0.0865 -0.2476 0.1799 -73 -44 -20
C 0.1933 -0.1921 0.2496 14 17 -25
C 0.2757 -0.0987 0.1877 30 3 50
C 0.2514 -0.0599 0.0564 -1 1 -4
N -0.0399 0.0645 -0.0700 5 -6 -12
H -0.0997 0.0207 0.0976 15 -4 -13
H -0.2959 0.2697 -0.0242 11 -6 5
H -0.1428 0.2874 0.0610 0 -1 -2
H -0.1242 0.1662 -0.4240 0 -3 0
H 0.0585 -0.0017 -0.3832 3 1 5
H -0.0293 -0.2559 -0.0129 2063 1057 1381
H 0.0221 -0.3198 0.2277 -10 -9 12
H 0.2121 -0.2214 0.3518 -8 -2 -11
H 0.3589 -0.0556 0.2416 -20 -13 -12
H 0.3138 0.0128 0.0064 -1 1 -7